Tautomeric equilibria (computed, gas phase, 298.15 K, ±0.014 to 0.03 eV):

tautomer A	tautomer B	ΔH (A to B) (eV)	ΔG (A to B) (eV)
N#CCNC(O)=NCS	N#CCNC(=O)NCS	-0.606	-0.632
N#CCN=C(O)NCS	N#CCNC(=O)NCS	-0.627	-0.648
CC1=NC(CN)C(=N)O1	Cc1nc(CN)c(N)o1	-0.047	-0.065
C=C1NC(CN)C(=N)O1	Cc1nc(CN)c(N)o1	-0.636	-0.661
C=C1NC(CN)=C(N)O1	Cc1nc(CN)c(N)o1	-1.144	-1.141
C=C(O)c1cc(CC)ccn1	CCc1ccnc(C(C)=O)c1	-0.357	-0.391
O=NC(Cc1ccccc1)c1ccc(Cl)cc1	ON=C(Cc1ccccc1)c1ccc(Cl)cc1	-0.783	-0.753
C=C(O)CC(=N)OCOC(=C)O	CC(=O)CC(=N)OCOC(C)=O	-1.467	-1.559
CC(=O)OCOC(=N)C=C(C)O	CC(=O)CC(=N)OCOC(C)=O	0.047	-0.002
C=C(O)OCOC(=N)C=C(C)O	CC(=O)CC(=N)OCOC(C)=O	-1.158	-1.229
C=C(O)CC(=N)OCOC(C)=O	CC(=O)CC(=N)OCOC(C)=O	-0.498	-0.517
CC(O)=NCC(O)=NCC=O	CC(=O)NCC(=O)NCC=O	-1.182	-1.250
CC(O)=NCC(=O)NC=CO	CC(=O)NCC(=O)NCC=O	-0.646	-0.711
CC(O)=NCC(=O)NCC=O	CC(=O)NCC(=O)NCC=O	-0.494	-0.574
CC(=O)NC=C(O)NCC=O	CC(=O)NCC(=O)NCC=O	-0.899	-0.973
N=C(O)C1C=CC1	NC(=O)C1C=CC1	-0.481	-0.498
NC(O)=C1C=CC1	NC(=O)C1C=CC1	-1.000	-0.997
OC=C(S)CCF	O=CC(S)CCF	-0.193	-0.204
OCC(=S)CCF	O=CC(S)CCF	-0.331	-0.343
OCC(S)=CCF	O=CC(S)CCF	-0.475	-0.465